# Reaction thermochemistry (computed, isolated molecules, 298.15 K, ±0.8 kcal/mol)

| reaction | type | heat of reaction (kcal/mol) |
| --- | --- | --- |
| NC(=O)CC=CC(=O)CCc1cccc([N+](=O)[O-])c1 + O (water) → NC(=O)CC=CC(=O)CCc1ccccc1 + O[N+](=O)[O-] (nitric acid) | reverse of the nitration of the aromatic ring with nitric acid | 30.9 |
| NC(=O)CC=CC(=O)CCc1ccc([N+](=O)[O-])cc1 + O (water) → NC(=O)CC=CC(=O)CCc1ccccc1 + O[N+](=O)[O-] (nitric acid) | reverse of the nitration of the aromatic ring with nitric acid | 30.2 |
| NC(=O)CCCC(=O)CCc1ccccc1 → NC(=O)CC=CC(=O)CCc1ccccc1 + [H][H] (hydrogen) | reverse of the hydrogenation of the C=C bond | 27.3 |
| NC(=O)CCC(Cl)C(=O)CCc1ccccc1 → NC(=O)CC=CC(=O)CCc1ccccc1 + Cl (hydrogen chloride) | reverse of the addition of hydrogen chloride to the C=C bond | 14.0 |
| CN=C(C=CCC(N)=O)CCl + O (water) → NC(=O)CC=CC(=O)CCl + CN (methylamine) | reverse of the imine formation with methylamine | 1.9 |
| N#CC(O)(C=CCC(N)=O)CCl → NC(=O)CC=CC(=O)CCl + C#N (hydrogen cyanide) | reverse of the addition of hydrogen cyanide to the carbonyl group | 11.1 |
| NC(=O)CC=CC(O)CCl → NC(=O)CC=CC(=O)CCl + [H][H] (hydrogen) | reverse of the hydrogenation of the C=O bond | 15.3 |
| COC(O)(C=CCC(N)=O)CCl → NC(=O)CC=CC(=O)CCl + CO (methanol) | reverse of the addition of methanol to the carbonyl group | 9.1 |